One bond to hydrogen stretched or pressed, calculated positions (Å) and forces (kJ/mol/Å, ±0.9). Atoms in the order of the SMILES, hydrogens last

molecule                    bond     relaxed length (Å)  length (Å)  force on H, away from its neighbour (kJ/mol/Å)  energy above the relaxed shape (kJ/mol)
OCCc1cccc(-c2ccc(Cl)cc2)c1  C14–H27  1.079               1.187       -270.9                                          16.1
CN(C)/C=C(/O)CCc1ccccc1     C7–H24   1.087               0.957       619.3                                           35.5
CC(=O)Cc1cccc(OO)c1         C1–H13   1.085               1.194       -263.3                                          15.8

OCCc1cccc(-c2ccc(Cl)cc2)c1

29
positions, forces
O 2.413 -1.227 -2.446 -0.7 -0.3 1.7
C 1.397 -1.468 -3.403 1.6 1.1 -2.5
C 0.204 -0.533 -3.231 -1.7 0.9 -1.1
C -0.444 -0.715 -1.887 -1.0 -2.1 -1.7
C -1.377 -1.732 -1.676 0.0 0.9 2.8
C -1.931 -1.927 -0.416 1.4 1.7 -1.8
C -1.557 -1.114 0.648 -1.5 -1.1 1.7
C -0.625 -0.093 0.462 0.8 1.1 1.5
C -0.219 0.780 1.585 1.0 -0.1 0.3
C 1.103 1.212 1.714 1.2 0.6 -1.1
C 1.492 2.034 2.764 -1.9 -1.1 -0.8
C 0.546 2.430 3.700 -5.0 5.8 8.8
Cl 1.020 3.458 5.009 1.2 -0.1 0.3
C -0.775 2.016 3.598 -171.1 73.6 166.7
C -1.148 1.195 2.542 -9.8 1.9 6.6
C -0.079 0.092 -0.812 0.7 2.2 0.1
H 2.030 -1.367 -1.575 0.8 0.1 -1.0
H 1.860 -1.307 -4.375 -0.8 -0.5 1.3
H 1.061 -2.508 -3.355 -0.2 -0.6 0.3
H -0.517 -0.738 -4.026 1.0 0.0 1.1
H 0.545 0.496 -3.345 0.2 -0.7 -0.1
H -1.674 -2.366 -2.501 -0.1 -0.4 -0.8
H -2.652 -2.717 -0.260 -0.4 -0.7 0.1
H -1.976 -1.286 1.630 0.7 0.3 -1.0
H 1.845 0.890 0.996 0.2 -0.2 0.2
H 2.516 2.360 2.862 -0.3 0.0 0.7
H -1.572 2.376 4.401 183.0 -81.5 -182.3
H -2.182 0.893 2.448 1.4 0.1 -0.1
H 0.623 0.900 -0.979 -0.5 -0.8 0.5

CN(C)/C=C(/O)CCc1ccccc1

31
positions, forces
C -0.548 -1.462 3.076 -2.3 1.9 2.5
N -0.336 -0.788 1.804 2.0 -0.7 -5.3
C -0.489 0.653 1.959 1.7 -0.3 1.2
C -1.225 -1.286 0.813 -1.9 0.6 2.2
C -0.802 -1.788 -0.350 -7.8 -4.9 -12.7
O -1.670 -2.225 -1.318 0.0 0.6 1.2
C 0.618 -1.923 -0.777 -348.6 -131.0 -455.3
C 0.956 -1.017 -1.973 -7.5 -2.5 -6.8
C 0.826 0.441 -1.635 4.4 1.8 2.2
C 1.855 1.107 -0.965 -4.7 -2.3 -1.0
C 1.727 2.444 -0.609 -1.5 1.9 -1.0
C 0.562 3.140 -0.919 -1.8 -0.3 0.3
C -0.470 2.488 -1.586 3.1 0.3 1.0
C -0.337 1.148 -1.939 0.5 -0.7 0.1
H -0.383 -2.530 2.957 -0.1 -0.9 -0.3
H -1.568 -1.306 3.463 2.1 -0.9 -0.8
H 0.157 -1.076 3.811 0.0 -0.6 -0.2
H -1.494 0.924 2.316 -1.0 0.2 0.2
H 0.241 1.017 2.683 -1.2 -0.2 -1.0
H -0.313 1.144 1.005 0.5 0.4 0.3
H -2.300 -1.228 1.020 2.0 0.0 -0.4
H -2.569 -2.099 -1.005 -1.6 0.1 0.3
H 0.796 -2.962 -1.060 -4.8 -3.0 -6.0
H 1.174 -1.705 -0.029 364.4 140.7 480.6
H 1.979 -1.230 -2.286 1.8 -0.4 -0.2
H 0.301 -1.265 -2.807 1.1 1.0 -1.0
H 2.761 0.569 -0.719 1.4 -0.6 -0.1
H 2.535 2.943 -0.093 1.0 0.9 0.6
H 0.460 4.181 -0.644 0.8 -1.4 -0.6
H -1.377 3.021 -1.832 -1.5 0.8 -0.2
H -1.141 0.642 -2.457 -0.7 -0.3 0.3

CC(=O)Cc1cccc(OO)c1

22
positions, forces
C 1.997 -0.471 -2.145 -0.3 106.1 -211.9
C 0.684 -1.170 -1.912 -3.7 4.1 -15.6
O -0.163 -1.262 -2.772 -1.0 -1.8 3.4
C 0.453 -1.730 -0.519 3.5 0.1 2.3
C 0.078 -0.611 0.422 1.0 -1.0 1.2
C 0.933 -0.206 1.439 -0.5 0.9 0.2
C 0.569 0.847 2.277 2.2 -1.1 0.8
C -0.638 1.500 2.104 -1.7 -2.2 -4.3
C -1.483 1.089 1.073 1.6 2.4 3.8
O -2.648 1.813 0.987 -1.4 -1.0 -1.1
O -3.501 1.274 -0.041 0.1 1.4 0.3
C -1.144 0.043 0.233 -1.5 0.2 -2.2
H 1.997 0.055 -3.217 0.0 -115.7 236.5
H 2.807 -1.199 -2.093 1.8 1.5 -7.6
H 2.172 0.266 -1.360 0.1 4.8 -6.4
H 1.359 -2.220 -0.160 -1.3 0.1 -0.3
H -0.350 -2.462 -0.584 1.0 0.7 -0.8
H 1.876 -0.715 1.584 0.4 -0.3 0.5
H 1.230 1.155 3.075 0.0 0.2 -0.5
H -0.940 2.315 2.745 -0.4 2.0 2.1
H -3.475 2.000 -0.676 0.4 -1.0 0.1
H -1.811 -0.265 -0.555 -0.5 -0.1 -0.4